Conformers, computed (isolated molecules, atoms numbered as in the SMILES, hydrogens last, ±0.4 kJ/mol)

**Cc1ccc(/C(=C/OC(F)(F)F)C2CC2)cc1**

conformer: shape | ΔE (kJ/mol)
1: C4-C5-C6-C7 85°; C6-C7-O8-C9 164°; C7-O8-C9-F10 -179°; C5-C6-C13-C14 37° | 0.00
2: C4-C5-C6-C7 146°; C6-C7-O8-C9 -174°; C7-O8-C9-F10 60°; C5-C6-C13-C14 -50° | 2.54
3: C4-C5-C6-C7 36°; C6-C7-O8-C9 -175°; C7-O8-C9-F10 -180°; C5-C6-C13-C14 118° | 2.57
4: C4-C5-C6-C7 -145°; C6-C7-O8-C9 -175°; C7-O8-C9-F10 61°; C5-C6-C13-C14 116° | 2.60
5: C4-C5-C6-C7 44°; C6-C7-O8-C9 176°; C7-O8-C9-F10 61°; C5-C6-C13-C14 148° | 6.31

**Cc1ccc(/C(=C\OC(F)(F)F)C2CC2)cc1**

1: C4-C5-C6-C7 24°; C6-C7-O8-C9 174°; C7-O8-C9-F10 60°; C5-C6-C13-C14 140° | 0.00
2: C4-C5-C6-C7 25°; C6-C7-O8-C9 171°; C7-O8-C9-F10 61°; C5-C6-C13-C14 139° | 0.01
3: C4-C5-C6-C7 -93°; C6-C7-O8-C9 -149°; C7-O8-C9-F10 -180°; C5-C6-C13-C14 34° | 0.08
4: C4-C5-C6-C7 -27°; C6-C7-O8-C9 -177°; C7-O8-C9-F10 60°; C5-C6-C13-C14 -69° | 0.09

**CS(=O)(=O)C=C=Cc1ccco1**

1: C1-S2-C5-C6 99°; C6-C7-C8-C9 -179° | 0.00
2: C1-S2-C5-C6 -26°; C6-C7-C8-C9 176° | 2.20
3: C1-S2-C5-C6 -54°; C6-C7-C8-C9 178° | 2.50
4: C1-S2-C5-C6 109°; C6-C7-C8-C9 -8° | 3.71
5: C1-S2-C5-C6 2°; C6-C7-C8-C9 2° | 4.16

**NC(=O)[C@@H]1C(=O)OC[C@@H]1C1CCC1**

1: H14-N1-C2-O3 169°; N1-C2-C4-C5 -3°; C8-C9-C10-C11 64°; hydrogen bond N1-H···O6 2.00 Å | 0.00
2: H14-N1-C2-O3 164°; N1-C2-C4-C5 6°; C8-C9-C10-C11 68°; hydrogen bond N1-H···O6 2.00 Å | 7.40
3: H14-N1-C2-O3 -159°; N1-C2-C4-C5 -72°; C8-C9-C10-C11 177° | 9.18
4: H14-N1-C2-O3 7°; N1-C2-C4-C5 -2°; C8-C9-C10-C11 179°; hydrogen bond N1-H···O6 1.98 Å | 9.83

**NC(=O)[C@@H]1C(=O)OC[C@H]1C1CCC1**

1: H14-N1-C2-O3 -10°; N1-C2-C4-C5 -49°; C8-C9-C10-C11 -65°; hydrogen bond N1-H···O6 2.06 Å | 0.00
2: H14-N1-C2-O3 -168°; N1-C2-C4-C5 -52°; C8-C9-C10-C11 -177°; hydrogen bond N1-H···O6 2.21 Å | 1.05
3: H14-N1-C2-O3 -6°; N1-C2-C4-C5 -51°; C8-C9-C10-C11 -75°; hydrogen bond N1-H···O6 2.21 Å | 2.91
4: H14-N1-C2-O3 -10°; N1-C2-C4-C5 -49°; C8-C9-C10-C11 168°; hydrogen bond N1-H···O6 2.05 Å | 3.02

**OC[C@@H]1N[C@@H](C#Cc2nc(Cc3ccccc3)cs2)CCS1**

1: H23-O1-C2-C3 -32°; O1-C2-C3-N4 59°; N9-C10-C11-C12 176°; C10-C11-C12-C13 92°; C2 on C3 equatorial; C6 on C5 axial | 0.00
2: H23-O1-C2-C3 -32°; O1-C2-C3-N4 58°; N9-C10-C11-C12 -72°; C10-C11-C12-C13 -106°; C2 on C3 equatorial; C6 on C5 axial | 3.00
3: H23-O1-C2-C3 173°; O1-C2-C3-N4 -62°; N9-C10-C11-C12 75°; C10-C11-C12-C13 -67°; C2 on C3 equatorial; C6 on C5 axial | 3.14
4: H23-O1-C2-C3 -32°; O1-C2-C3-N4 59°; N9-C10-C11-C12 -76°; C10-C11-C12-C13 -113°; C2 on C3 equatorial; C6 on C5 axial | 3.20
5: H23-O1-C2-C3 -55°; O1-C2-C3-N4 -172°; N9-C10-C11-C12 -71°; C10-C11-C12-C13 -101°; C2 on C3 equatorial; C6 on C5 axial | 5.72